**Computed proton affinities (isolated molecules, 298.15 K, ±0.5 kcal/mol)**

N#CCC1C=COC=C1

ion formed: atom, proton affinity (kcal/mol)
[NH+]#CCC1C=COC=C1: N, 193.6
N#CCC1C=C[OH+]C=C1: O, 181.7

CC1CC(N)CCCN1

CC1CC(N)CCC[NH2+]1: N, 240.2
CC1CC([NH3+])CCCN1: N, 235.9

CSC1CCNCC1

CSC1CC[NH2+]CC1: N, 228.1
C[SH+]C1CCNCC1: S, 206.6

O=Cc1nnn[nH]1

O=Cc1n[nH+]n[nH]1: N, 195.3
O=Cc1[nH]nn[nH+]1: N, 193.4
O=Cc1nn[nH+][nH]1: N, 179.9
[OH+]=Cc1nnn[nH]1: O, 172.1

OC(CF)CBr

[OH2+]C(CF)CBr: O, 184.2

O=CC1CCCCN1

O=CC1CCCC[NH2+]1: N, 225.8

CCN(C)c1nnsn1

CCN(C)c1nsn[nH+]1: N, 210.5
CC[NH+](C)c1nnsn1: N, 207.9
CCN(C)c1nns[nH+]1: N, 205.5
CCN(C)c1n[nH+]sn1: N, 202.0

CN(C)C1CC(=O)N1

C[NH+](C)C1CC(=O)N1: N, 220.7
CN(C)C1CC(=[OH+])N1: O, 209.1

O=C(CF)NCCl

[OH+]=C(CF)NCCl: O, 197.7

CC(C)(C)C(=O)C1CO1

CC(C)(C)C(=[OH+])C1CO1: O, 204.0
CC(C)(C)C(=O)C1C[OH+]1: O, 197.4

O=C(CF)CF

[OH+]=C(CF)CF: O, 183.0